Deprotonation enthalpies of CCNS(=O)(=O)c1cccc(N)c1, calculated (isolated molecules, 298.15 K, ±0.6 kcal/mol)

ion formed,atom,deprotonation enthalpy (kcal/mol)
CC[N-]S(=O)(=O)c1cccc(N)c1,N,345.3
CCNS(=O)(=O)c1cccc([NH-])c1,N,353.7